**Effects of one substituent, calculated (gas phase, 298.15 K, ±0.6 kcal/mol)**

Bond dissociation enthalpy

{"substituent": "carboxy", "molecule": "COC(=O)CC(OC(C)=O)C(=O)O", "product": "[CH2]C(=O)OC(CC(=O)OC)C(=O)O + [H]", "bond_dissociation_enthalpy_kcal_per_mol": 98.3}
{"substituent": "isopropenyl", "molecule": "C=C(C)C(CC(=O)OC)OC(C)=O", "product": "[CH2]C(=O)OC(CC(=O)OC)C(=C)C + [H]", "bond_dissociation_enthalpy_kcal_per_mol": 98.8}
{"substituent": "cyanomethyl", "molecule": "COC(=O)CC(CC#N)OC(C)=O", "product": "[CH2]C(=O)OC(CC#N)CC(=O)OC + [H]", "bond_dissociation_enthalpy_kcal_per_mol": 98.6}
{"substituent": "H", "molecule": "COC(=O)CCOC(C)=O", "product": "[CH2]C(=O)OCCC(=O)OC + [H]", "bond_dissociation_enthalpy_kcal_per_mol": 98.6}
{"substituent": "2-oxopropyl", "molecule": "COC(=O)CC(CC(C)=O)OC(C)=O", "product": "[CH2]C(=O)OC(CC(C)=O)CC(=O)OC + [H]", "bond_dissociation_enthalpy_kcal_per_mol": 98.8}
{"substituent": "4-fluorophenyl", "molecule": "COC(=O)CC(OC(C)=O)c1ccc(F)cc1", "product": "[CH2]C(=O)OC(CC(=O)OC)c1ccc(F)cc1 + [H]", "bond_dissociation_enthalpy_kcal_per_mol": 98.8}
{"substituent": "vinyl", "molecule": "C=CC(CC(=O)OC)OC(C)=O", "product": "[CH2]C(=O)OC(C=C)CC(=O)OC + [H]", "bond_dissociation_enthalpy_kcal_per_mol": 99.0}

Deprotonation enthalpy

{"substituent": "4-fluorophenyl", "molecule": "C[Si](C)(C)CC(=O)C(O)c1ccc(F)cc1", "product": "C[Si](C)(C)CC(=O)[C-](O)c1ccc(F)cc1", "deprotonation_enthalpy_kcal_per_mol": 347.6}
{"substituent": "carboxy", "molecule": "C[Si](C)(C)CC(=O)C(O)C(=O)O", "product": "C[Si](C)(C)CC(=O)[C-](O)C(=O)O", "deprotonation_enthalpy_kcal_per_mol": 336.0}
{"substituent": "methylsulfonyl", "molecule": "C[Si](C)(C)CC(=O)C(O)S(C)(=O)=O", "product": "C[Si](C)(C)CC(=O)[C-](O)S(C)(=O)=O", "deprotonation_enthalpy_kcal_per_mol": 341.4}
{"substituent": "4-cyanophenyl", "molecule": "C[Si](C)(C)CC(=O)C(O)c1ccc(C#N)cc1", "product": "C[Si](C)(C)CC(=O)[C-](O)c1ccc(C#N)cc1", "deprotonation_enthalpy_kcal_per_mol": 336.3}
{"substituent": "H", "molecule": "C[Si](C)(C)CC(=O)CO", "product": "C[Si](C)(C)CC(=O)[CH-]O", "deprotonation_enthalpy_kcal_per_mol": 360.7}
{"substituent": "4-methoxyphenyl", "molecule": "COc1ccc(C(O)C(=O)C[Si](C)(C)C)cc1", "product": "COc1ccc([C-](O)C(=O)C[Si](C)(C)C)cc1", "deprotonation_enthalpy_kcal_per_mol": 351.2}

Exchange of chlorine for hydroxyl with O

{"substituent": "isopropenyl", "molecule": "C=C(C)C(Cl)CCC(F)F", "product": "C=C(C)C(O)CCC(F)F + Cl", "reaction_enthalpy_kcal_per_mol": 4.9}
{"substituent": "acetamido", "molecule": "CC(=O)NC(Cl)CCC(F)F", "product": "CC(=O)NC(O)CCC(F)F + Cl", "reaction_enthalpy_kcal_per_mol": -0.9}
{"substituent": "trimethylsilyl", "molecule": "C[Si](C)(C)C(Cl)CCC(F)F", "product": "C[Si](C)(C)C(O)CCC(F)F + Cl", "reaction_enthalpy_kcal_per_mol": 9.5}
{"substituent": "chloro", "molecule": "FC(F)CCC(Cl)Cl", "product": "OC(Cl)CCC(F)F + Cl", "reaction_enthalpy_kcal_per_mol": -1.2}
{"substituent": "H", "molecule": "FC(F)CCCCl", "product": "OCCCC(F)F + Cl", "reaction_enthalpy_kcal_per_mol": 5.9}
{"substituent": "4-aminophenyl", "molecule": "Nc1ccc(C(Cl)CCC(F)F)cc1", "product": "Nc1ccc(C(O)CCC(F)F)cc1 + Cl", "reaction_enthalpy_kcal_per_mol": 4.1}
{"substituent": "methoxycarbonyl", "molecule": "COC(=O)C(Cl)CCC(F)F", "product": "COC(=O)C(O)CCC(F)F + Cl", "reaction_enthalpy_kcal_per_mol": 0.8}